Isomers of C9H10O6, computed (isolated molecules, 298.15 K, machine-learned potential, ±0.7 kcal/mol)

isomer: enthalpy above the lowest of these (kcal/mol)
CC(=O)OCOC(=O)OCc1ccco1: 0.0
COC(=O)COC(=O)OCc1ccco1: 6.2